Calculated conformers of CC(C)(c1nnno1)[C@H](C[C@H](O)c1ccc(C=O)nn1)[N+](=O)[O-] (gas phase, atoms numbered as in the SMILES, hydrogens last, ±0.1 kcal/mol)

| conformer | shape | energy above the lowest (kcal/mol) |
| --- | --- | --- |
| 1 | C1-C2-C4-N5 -119°; C1-C2-C9-C10 -62°; C2-C9-C10-C11 170°; C9-C10-C11-O12 -60°; C10-C11-O12-H34 -115°; hydrogen bond O12-H···N20 1.97 Å | 0.00 |
| 2 | C1-C2-C4-N5 -157°; C1-C2-C9-C10 57°; C2-C9-C10-C11 171°; C9-C10-C11-O12 -62°; C10-C11-O12-H34 -108°; hydrogen bond O12-H···N20 2.01 Å | 1.24 |
| 3 | C1-C2-C4-N5 50°; C1-C2-C9-C10 -66°; C2-C9-C10-C11 172°; C9-C10-C11-O12 -61°; C10-C11-O12-H34 160° | 2.09 |
| 4 | C1-C2-C4-N5 -87°; C1-C2-C9-C10 165°; C2-C9-C10-C11 73°; C9-C10-C11-O12 -69°; C10-C11-O12-H34 -114°; hydrogen bond O12-H···N20 1.94 Å | 2.49 |
| 5 | C1-C2-C4-N5 -118°; C1-C2-C9-C10 -66°; C2-C9-C10-C11 155°; C9-C10-C11-O12 56°; C10-C11-O12-H34 -110°; hydrogen bond O12-H···N20 2.02 Å | 2.61 |